Calculated reaction thermochemistry (isolated molecules, 298.15 K, ±3 kJ/mol):

reaction: type; reaction enthalpy (kJ/mol)
C=COC(=O)CC(C)=O + methane, C = C=COC=O + 2-butanone, CCC(C)=O: exchange of groups with methane; 29
C=COC(=O)CC(C)=O + hydroxylamine, NO = C=COC(=O)CC(C)=NO + water, O: oxime formation; -50
C=CC(NC=CNC(C)=O)C(C)=O + hydroxylamine, NO = C=CC(NC=CNC(C)=O)C(C)=NO + water, O: oxime formation; -34
C=CC(NC=CNC(C)=O)C(C)=O + hydrogen chloride, Cl = CC(=O)NC=CNC(C(C)=O)C(C)Cl: addition of hydrogen chloride to the C=C bond; -70
CS(=O)(=O)CC(=O)C=CC1CO1 + water, O = CS(=O)(=O)CC(O)(O)C=CC1CO1: hydration of the carbonyl group; -28
CS(=O)(=O)CC(=O)C=CC1CO1 + hydroxylamine, NO = CS(=O)(=O)CC(C=CC1CO1)=NO + water, O: oxime formation; -52
CC(C)(C)CC=Cc1cccc(C(N)=O)c1 + chlorine, ClCl = CC(C)(C)CC=Cc1ccc(Cl)c(C(N)=O)c1 + hydrogen chloride, Cl: chlorination of the aromatic ring; -113
CC(C)(C)CC=Cc1cccc(C(N)=O)c1 + hydrogen, [H][H] = CC(C)(C)CCCc1cccc(C(N)=O)c1: hydrogenation of the C=C bond; -106
NCC=CON=O + 1,3-butadiene, C=CC=C = NCC1CC=CCC1ON=O: Diels-Alder reaction with 1,3-butadiene; -174
NCC=CON=O + methane, C = CC=CON=O + methylamine, CN: exchange of groups with methane; 15
CC1CCCC(S)O1 + chlorine, ClCl = CC1CCCC(S)(Cl)O1 + hydrogen chloride, Cl: chlorination of a saturated carbon; -131
CC1CCCC(S)O1 + chlorine, ClCl = CC1CCC(Cl)C(S)O1 + hydrogen chloride, Cl: chlorination of a saturated carbon; -125